Conformers, computed (isolated molecules, atoms numbered as in the SMILES, hydrogens last, ±0.1 kcal/mol):

C=C(COC)CO/C=C\c1ccc(OC)cc1:

conformer: shape, energy above the lowest (kcal/mol)
1: C1-C2-C3-O4 -129°; C2-C3-O4-C5 -174°; C1-C2-C6-O7 -132°; C2-C6-O7-C8 67°; C6-O7-C8-C9 -151°, 0.00
2: C1-C2-C3-O4 -129°; C2-C3-O4-C5 -167°; C1-C2-C6-O7 -128°; C2-C6-O7-C8 -162°; C6-O7-C8-C9 168°, 1.40
3: C1-C2-C3-O4 0°; C2-C3-O4-C5 178°; C1-C2-C6-O7 -123°; C2-C6-O7-C8 -172°; C6-O7-C8-C9 -175°, 1.80
4: C1-C2-C3-O4 3°; C2-C3-O4-C5 -178°; C1-C2-C6-O7 126°; C2-C6-O7-C8 175°; C6-O7-C8-C9 -168°, 1.83
5: C1-C2-C3-O4 129°; C2-C3-O4-C5 178°; C1-C2-C6-O7 8°; C2-C6-O7-C8 -167°; C6-O7-C8-C9 -175°, 1.85

C=C(CO/C=C/B(O)O)C(C)(C)C:

1: C1-C2-C3-O4 125°; C2-C3-O4-C5 178°; C3-O4-C5-C6 0°; C5-C6-B7-O8 -1°; C6-B7-O8-H20 -180°, 0.00
2: C1-C2-C3-O4 -13°; C2-C3-O4-C5 -80°; C3-O4-C5-C6 4°; C5-C6-B7-O8 -179°; C6-B7-O8-H20 0°, 0.07
3: C1-C2-C3-O4 -94°; C2-C3-O4-C5 -178°; C3-O4-C5-C6 0°; C5-C6-B7-O8 -178°; C6-B7-O8-H20 0°, 0.19

C=C(CO/C=C/B(O)O)C(N)=O:

1: C1-C2-C3-O4 -119°; C2-C3-O4-C5 178°; C3-O4-C5-C6 1°; C5-C6-B7-O8 -1°; C6-B7-O8-H19 180°, 0.00
2: C1-C2-C3-O4 122°; C2-C3-O4-C5 -71°; C3-O4-C5-C6 175°; C5-C6-B7-O8 -2°; C6-B7-O8-H19 179°, 0.78
3: C1-C2-C3-O4 -119°; C2-C3-O4-C5 178°; C3-O4-C5-C6 0°; C5-C6-B7-O8 -3°; C6-B7-O8-H19 -1°, 1.28